Enthalpies of isomers (calculated, isolated molecules, 298.15 K, from a machine-learned potential, ±1.2 kJ/mol)

C10H18F3NO4Si:

isomer: enthalpy above the lowest of these (kJ/mol)
C[Si](C)(C)C[C@H]1COC[C@H]([N+](=O)[O-])[C@@H]1OC(F)(F)F: 6
C[Si](C)(C)C[C@H]1COC[C@@H]([N+](=O)[O-])[C@H]1OC(F)(F)F: 3
C[Si](C)(C)C[C@H]1COC[C@@H]([N+](=O)[O-])[C@@H]1OC(F)(F)F: 1
C[Si](C)(C)C[C@H]1COC[C@H]([N+](=O)[O-])[C@H]1OC(F)(F)F: 0

C14H16O2S:

C=C[C@H](S/C=C\c1ccc(OC)cc1)[C@@H]1CO1: 6
C=C[C@H](S/C=C\c1ccc(OC)cc1)[C@H]1CO1: 3
C=C[C@H](S/C=C/c1ccc(OC)cc1)[C@@H]1CO1: 2
C=C[C@H](S/C=C/c1ccc(OC)cc1)[C@H]1CO1: 0